# Bond strengths, calculated (isolated molecules, 298.15 K, some bonds left out, ±2 kJ/mol)

## COC(O)C(=O)OCBr

| bond | radicals formed | bond dissociation enthalpy (kJ/mol) |
| --- | --- | --- |
| O-H | COC([O])C(=O)OCBr + [H] | 459 |
| C-H | COC(O)C(=O)O[CH]Br + [H] | 414 |
| C-H | [CH2]OC(O)C(=O)OCBr + [H] | 406 |
| C-O | COC(O)[C]=O + [O]CBr | 405 |
| C-C | CO[CH]O + O=[C]OCBr | 370 |
| C-O | CO[CH]C(=O)OCBr + [OH] | 369 |
| C-O | [CH3] + [O]C(O)C(=O)OCBr | 355 |
| C-H | CO[C](O)C(=O)OCBr + [H] | 346 |
| C-O | C[O] + O=C([CH]O)OCBr | 310 |
| C-Br | [CH2]OC(=O)C(O)OC + [Br] | 280 |

## COC(O)C(=O)OCC#N

| bond | radicals formed | bond dissociation enthalpy (kJ/mol) |
| --- | --- | --- |
| C-C | [CH2]OC(=O)C(O)OC + [C]#N | 476 |
| O-H | COC([O])C(=O)OCC#N + [H] | 458 |
| C-O | COC(O)[C]=O + N#CC[O] | 424 |
| C-H | [CH2]OC(O)C(=O)OCC#N + [H] | 410 |
| C-H | COC(O)C(=O)O[CH]C#N + [H] | 381 |
| C-C | CO[CH]O + N#CCO[C]=O | 377 |
| C-O | CO[CH]C(=O)OCC#N + [OH] | 373 |
| C-O | [CH3] + N#CCOC(=O)C([O])O | 360 |
| C-H | CO[C](O)C(=O)OCC#N + [H] | 351 |
| C-O | C[O] + N#CCOC(=O)[CH]O | 315 |

## COC(O)C(=O)OCC(C)=O

| bond | radicals formed | bond dissociation enthalpy (kJ/mol) |
| --- | --- | --- |
| O-H | COC([O])C(=O)OCC(C)=O + [H] | 460 |
| C-O | COC(O)[C]=O + CC(=O)C[O] | 423 |
| C-H | [CH2]OC(O)C(=O)OCC(C)=O + [H] | 410 |
| C-H | [CH2]C(=O)COC(=O)C(O)OC + [H] | 400 |
| C-H | COC(O)C(=O)O[CH]C(C)=O + [H] | 385 |
| C-O | CO[CH]C(=O)OCC(C)=O + [OH] | 379 |
| C-C | CO[CH]O + CC(=O)CO[C]=O | 378 |
| C-C | COC(O)C(=O)OC[C]=O + [CH3] | 360 |
| C-O | [CH3] + CC(=O)COC(=O)C([O])O | 358 |
| C-H | CO[C](O)C(=O)OCC(C)=O + [H] | 357 |
| C-C | [CH2]OC(=O)C(O)OC + C[C]=O | 343 |
| C-O | C[O] + CC(=O)COC(=O)[CH]O | 318 |

## COC(O)C(=O)OCC(C)C

| bond | radicals formed | bond dissociation enthalpy (kJ/mol) |
| --- | --- | --- |
| O-H | COC([O])C(=O)OCC(C)C + [H] | 454 |
| C-O | COC(O)[C]=O + CC(C)C[O] | 429 |
| C-H | [CH2]C(C)COC(=O)C(O)OC + [H] | 429 |
| C-H | COC(O)C(=O)O[CH]C(C)C + [H] | 415 |
| C-H | [CH2]OC(O)C(=O)OCC(C)C + [H] | 409 |
| C-H | COC(O)C(=O)OC[C](C)C + [H] | 409 |
| C-O | CO[CH]C(=O)OCC(C)C + [OH] | 382 |
| C-C | [CH2]OC(=O)C(O)OC + C[CH]C | 375 |
| C-C | C[CH]COC(=O)C(O)OC + [CH3] | 373 |
| C-C | CO[CH]O + CC(C)CO[C]=O | 373 |
| C-H | CO[C](O)C(=O)OCC(C)C + [H] | 361 |
| C-O | [CH3] + CC(C)COC(=O)C([O])O | 356 |
| C-O | C[O] + CC(C)COC(=O)[CH]O | 319 |